Bond strengths (computed, isolated molecules, 298.15 K, machine-learned potential, ±2 kJ/mol):

Clc1cncc(Cc2ccccc2)c1

bond: radicals formed | bond dissociation enthalpy (kJ/mol)
C-Cl: chlorine atom ([Cl]) + [c]1cncc(Cc2ccccc2)c1 | 403.3
C-C: Clc1c[c]cnc1 + benzyl radical ([CH2]c1ccccc1) | 382.7
C-C: [CH2]c1cncc(Cl)c1 + phenyl radical ([c]1ccccc1) | 380.2
C-H: Clc1[c]ncc(Cc2ccccc2)c1 + hydrogen atom ([H]) | 454.5
C-H: Clc1cn[c]c(Cc2ccccc2)c1 + hydrogen atom ([H]) | 452.2
C-H: Clc1cncc([CH]c2ccccc2)c1 + hydrogen atom ([H]) | 347.4
C-H: Clc1cncc(Cc2[c]cccc2)c1 + hydrogen atom ([H]) | 471.2
C-H: Clc1cncc(Cc2c[c]ccc2)c1 + hydrogen atom ([H]) | 471.4
C-H: Clc1cncc(Cc2cc[c]cc2)c1 + hydrogen atom ([H]) | 473.0
C-H: Clc1[c]c(Cc2ccccc2)cnc1 + hydrogen atom ([H]) | 477.4

N#Cc1ccc(C2NC2C(F)F)cc1

C-C: [C]#N + FC(F)C1NC1c1cc[c]cc1 | 560.2
C-C: N#Cc1cc[c]cc1 + FC(F)C1[CH]N1 | 460.4
C-C: N#Cc1ccc(C2[CH]N2)cc1 + F[CH]F | 419.1
C-F: N#Cc1ccc(C2NC2[CH]F)cc1 + fluorine atom ([F]) | 498.8
C-H: N#Cc1[c]cc(C2NC2C(F)F)cc1 + hydrogen atom ([H]) | 479.5
C-H: N#Cc1c[c]c(C2NC2C(F)F)cc1 + hydrogen atom ([H]) | 475.6
C-H: N#Cc1ccc([C]2NC2C(F)F)cc1 + hydrogen atom ([H]) | 399.4
N-H: N#Cc1ccc(C2[N]C2C(F)F)cc1 + hydrogen atom ([H]) | 406.8
C-H: N#Cc1ccc(C2N[C]2C(F)F)cc1 + hydrogen atom ([H]) | 441.9
C-H: N#Cc1ccc(C2NC2[C](F)F)cc1 + hydrogen atom ([H]) | 419.5

C1=CC2C(=C1)C=CC2C1CO1

C-C: [CH]1C=CC2=CC=CC12 + [CH]1CO1 | 322.4
C-H: [C]1=CC2C(=C1)C=CC2C1CO1 + hydrogen atom ([H]) | 479.9
C-H: [C]1=CC=C2C=CC(C3CO3)C12 + hydrogen atom ([H]) | 483.0
C-H: C1=C[C]2C(=C1)C=CC2C1CO1 + hydrogen atom ([H]) | 307.2
C-H: [C]1=C2C=CC(C3CO3)C2C=C1 + hydrogen atom ([H]) | 482.3
C-H: [C]1=CC(C2CO2)C2C=CC=C12 + hydrogen atom ([H]) | 478.9
C-H: [C]1=CC2=CC=CC2C1C1CO1 + hydrogen atom ([H]) | 477.1
C-H: C1=CC2[C](C3CO3)C=CC2=C1 + hydrogen atom ([H]) | 326.7
C-H: C1=CC2C(=C1)C=CC2[C]1CO1 + hydrogen atom ([H]) | 429.2
C-H: [CH]1OC1C1C=CC2=CC=CC21 + hydrogen atom ([H]) | 434.2

C=CCCCCCNC(C)=O

C-C: vinyl radical ([CH]=C) + [CH2]CCCCNC(C)=O | 418.5
C-C: allyl radical ([CH2]C=C) + [CH2]CCCNC(C)=O | 311.0
C-C: [CH2]CC=C + [CH2]CCNC(C)=O | 372.3
C-C: [CH2]CCC=C + [CH2]CNC(C)=O | 375.3
C-C: [CH2]CCCC=C + [CH2]NC(C)=O | 347.5
C-N: [CH2]CCCCC=C + CC([NH])=O | 400.2
C-N: C=CCCCCC[NH] + acetyl radical (C[C]=O) | 406.3
C-C: C=CCCCCCN[C]=O + methyl radical ([CH3]) | 368.7
C-H: [CH]=CCCCCCNC(C)=O + hydrogen atom ([H]) | 464.7
C-H: C=[C]CCCCCNC(C)=O + hydrogen atom ([H]) | 451.1
C-H: C=C[CH]CCCCNC(C)=O + hydrogen atom ([H]) | 356.0
C-H: C=CC[CH]CCCNC(C)=O + hydrogen atom ([H]) | 409.9
C-H: C=CCC[CH]CCNC(C)=O + hydrogen atom ([H]) | 411.9
C-H: C=CCCC[CH]CNC(C)=O + hydrogen atom ([H]) | 415.6
C-H: C=CCCCC[CH]NC(C)=O + hydrogen atom ([H]) | 391.4
N-H: C=CCCCCC[N]C(C)=O + hydrogen atom ([H]) | 448.9
C-H: [CH2]C(=O)NCCCCCC=C + hydrogen atom ([H]) | 411.7

COc1cnn[nH]1

C-O: methyl radical ([CH3]) + [O]c1cnn[nH]1 | 238.4
C-O: methoxy radical (C[O]) + [c]1cnn[nH]1 | 449.7
C-H: [CH2]Oc1cnn[nH]1 + hydrogen atom ([H]) | 416.5
C-H: COc1[c]nn[nH]1 + hydrogen atom ([H]) | 502.0
N-H: COC1=CN=N[N]1 + hydrogen atom ([H]) | 389.4

CC#CN1C=CCC1

C-C: methyl radical ([CH3]) + [C]#CN1C=CCC1 | 431.0
C-N: [C]#CC + C1=C[N]CC1 | 406.0
C-H: [CH2]C#CN1C=CCC1 + hydrogen atom ([H]) | 367.5
C-H: CC#CN1[C]=CCC1 + hydrogen atom ([H]) | 492.2
C-H: CC#CN1C=[C]CC1 + hydrogen atom ([H]) | 490.8
C-H: CC#CN1C=C[CH]C1 + hydrogen atom ([H]) | 338.1
C-H: CC#CN1[CH]CC=C1 + hydrogen atom ([H]) | 378.2

CC(=O)NC(SC1CCCCNCC1)C1(CN(C)C)CCCN1

C-C: methyl radical ([CH3]) + CN(C)CC1(C(N[C]=O)SC2CCCCNCC2)CCCN1 | 373.3
C-N: acetyl radical (C[C]=O) + CN(C)CC1(C([NH])SC2CCCCNCC2)CCCN1 | 405.6
C-N: CC([NH])=O + CN(C)CC1([CH]SC2CCCCNCC2)CCCN1 | 379.6
C-S: CC(=O)N[CH]C1(CN(C)C)CCCN1 + [S]C1CCCCNCC1 | 271.1
C-S: CC(=O)NC([S])C1(CN(C)C)CCCN1 + [CH]1CCCCNCC1 | 274.4
C-C: CC(=O)N[CH]SC1CCCCNCC1 + CN(C)C[C]1CCCN1 | 302.3
C-C: CC(=O)NC(SC1CCCCNCC1)[C]1CCCN1 + [CH2]N(C)C | 303.9
C-N: [CH2]C1(C(NC(C)=O)SC2CCCCNCC2)CCCN1 + C[N]C | 334.0
C-N: C[N]CC1(C(NC(C)=O)SC2CCCCNCC2)CCCN1 + methyl radical ([CH3]) | 317.7
C-H: [CH2]C(=O)NC(SC1CCCCNCC1)C1(CN(C)C)CCCN1 + hydrogen atom ([H]) | 412.2
N-H: CC(=O)[N]C(SC1CCCCNCC1)C1(CN(C)C)CCCN1 + hydrogen atom ([H]) | 434.3
C-H: CC(=O)N[C](SC1CCCCNCC1)C1(CN(C)C)CCCN1 + hydrogen atom ([H]) | 374.7
C-H: CC(=O)NC(S[C]1CCCCNCC1)C1(CN(C)C)CCCN1 + hydrogen atom ([H]) | 367.8
C-H: CC(=O)NC(SC1[CH]CCCNCC1)C1(CN(C)C)CCCN1 + hydrogen atom ([H]) | 394.4
C-H: CC(=O)NC(SC1C[CH]CCNCC1)C1(CN(C)C)CCCN1 + hydrogen atom ([H]) | 396.7
C-H: CC(=O)NC(SC1CC[CH]CNCC1)C1(CN(C)C)CCCN1 + hydrogen atom ([H]) | 397.5
C-H: CC(=O)NC(SC1CCC[CH]NCC1)C1(CN(C)C)CCCN1 + hydrogen atom ([H]) | 374.5
N-H: CC(=O)NC(SC1CCCC[N]CC1)C1(CN(C)C)CCCN1 + hydrogen atom ([H]) | 388.2
C-H: CC(=O)NC(SC1C[CH]NCCCC1)C1(CN(C)C)CCCN1 + hydrogen atom ([H]) | 377.2
C-H: CC(=O)NC(SC1[CH]CNCCCC1)C1(CN(C)C)CCCN1 + hydrogen atom ([H]) | 389.8
C-H: CC(=O)NC(SC1CCCCNCC1)C1([CH]N(C)C)CCCN1 + hydrogen atom ([H]) | 388.1
C-H: [CH2]N(C)CC1(C(NC(C)=O)SC2CCCCNCC2)CCCN1 + hydrogen atom ([H]) | 389.7
C-H: CC(=O)NC(SC1CCCCNCC1)C1(CN(C)C)[CH]CCN1 + hydrogen atom ([H]) | 408.5
C-H: CC(=O)NC(SC1CCCCNCC1)C1(CN(C)C)C[CH]CN1 + hydrogen atom ([H]) | 396.9
C-H: CC(=O)NC(SC1CCCCNCC1)C1(CN(C)C)CC[CH]N1 + hydrogen atom ([H]) | 379.6
N-H: CC(=O)NC(SC1CCCCNCC1)C1(CN(C)C)CCC[N]1 + hydrogen atom ([H]) | 375.2